Geometry (calculated, gas phase, Å, at the energy minimum)

CCOc1ncsc1[C@@](C)(CS(N)(=O)=O)[C@@H](F)C(C)(C)C, C13H23FN2O3S2:

44
CCOc1ncsc1[C@@](C)(CS(N)(=O)=O)[C@@H](F)C(C)(C)C C13H23FN2O3S2
O 1.28 0.54 1.39
H -1.24 2.31 -2.11
O 0.82 -2.81 2.40
H 2.15 -0.03 3.11
H 0.13 -1.53 -3.01
C 1.59 0.75 0.10
H 3.29 0.51 1.87
C -1.37 2.22 -1.03
C 2.31 2.12 2.93
N 2.56 1.65 -0.23
C -3.55 1.07 -1.25
H 3.07 2.20 3.72
C 0.94 0.12 -0.93
H 3.37 2.37 -2.03
N 0.72 -4.12 0.29
F -2.44 -1.34 -1.30
H -0.39 2.27 -0.56
C 0.17 -1.98 -2.02
C -0.30 -1.62 0.42
H -1.41 -0.03 -2.41
H 1.51 -4.42 -0.26
C -2.13 0.94 -0.67
H -4.18 0.24 -0.96
H -1.18 -2.27 0.40
C -2.24 0.82 0.85
H -0.41 -0.91 1.23
H -2.70 -0.12 1.15
H 2.52 2.85 2.17
H -2.87 1.64 1.23
H -1.27 0.92 1.34
C 2.67 1.72 -1.53
C -0.14 -0.93 -0.94
S 1.61 0.71 -2.41
H 1.34 2.32 3.37
H -0.56 -2.79 -1.99
C 2.34 0.72 2.35
C -1.51 -0.29 -1.35
H -1.95 3.08 -0.68
H -4.00 2.00 -0.88
H 0.47 -4.80 0.99
H -3.52 1.12 -2.34
S 1.03 -2.66 0.99
H 1.17 -2.38 -1.87
O 2.28 -2.20 0.48

Rotational constants (GHz): 0.296, 0.265, 0.210

CCOc1nn[nH]c1C(=O)/C=C/[C@@H]1CCCCCO1, C13H19N3O3:

38
CCOc1nn[nH]c1C(=O)/C=C/[C@@H]1CCCCCO1 C13H19N3O3
H 3.30 -2.27 -0.27
H 4.60 -1.37 0.52
H -3.80 1.08 -1.71
H -1.68 -2.27 -0.99
C -3.22 -0.02 0.04
H -2.64 -0.34 -3.13
H -2.90 -2.70 -2.18
H 0.70 0.49 -0.28
H 3.98 -3.40 1.83
N 3.20 2.39 2.26
C 3.36 -2.51 1.87
C -0.75 2.00 -0.57
H -4.01 0.20 0.76
O 0.87 3.43 1.25
O 2.70 -0.56 0.57
H 3.04 3.33 2.59
N 4.20 0.53 2.04
O -1.06 0.06 -1.84
C -3.07 1.17 -0.91
H -1.74 1.91 -2.42
H 2.32 -2.82 1.96
C 3.57 -1.70 0.61
N 4.26 1.71 2.63
H -4.48 -1.11 -1.30
H -3.29 2.10 -0.40
H -1.22 -1.37 -3.25
C -3.59 -1.31 -0.70
C 0.36 1.49 -0.03
H -2.30 -0.17 0.61
H -3.88 -2.07 0.03
C 3.07 0.49 1.30
C 2.39 1.69 1.42
C -1.66 1.29 -1.52
C 1.17 2.30 0.90
H -1.04 3.01 -0.29
C -1.88 -0.86 -2.55
C -2.50 -1.87 -1.60
H 3.64 -1.94 2.75

Rotational constants (GHz): 0.581, 0.200, 0.162

CCOc1nn[nH]c1C(=O)/C=C\[C@@H]1CCCCCO1, C13H19N3O3:

38
CCOc1nn[nH]c1C(=O)/C=C\[C@@H]1CCCCCO1 C13H19N3O3
C 2.58 0.00 0.42
O 0.58 -0.39 1.51
C -4.16 0.53 1.61
H -4.93 -1.32 0.79
N 4.75 0.44 0.11
H 2.88 0.00 2.51
H -1.57 0.30 0.85
H -3.31 2.01 0.29
C -3.83 1.05 0.22
C 3.58 0.22 -0.52
H -4.74 1.20 -0.35
H -5.05 1.06 1.95
C -3.08 -1.77 1.81
C -0.85 -0.41 -1.03
C 0.48 -0.38 -0.88
C 4.60 0.55 -2.61
N 3.27 0.10 1.59
O 3.43 0.22 -1.85
H -1.25 -0.47 -2.04
H -1.22 -2.23 0.84
O -3.07 0.15 -0.58
C -2.17 -1.76 0.59
H 4.38 0.17 -3.61
H -2.53 -1.36 2.66
C -1.89 -0.36 0.04
H -3.31 -2.81 2.06
C 4.84 2.04 -2.64
H 1.12 -0.40 -1.75
H 5.46 0.02 -2.20
H -3.37 0.79 2.32
H -2.63 -2.33 -0.22
N 4.55 0.36 1.41
C -4.39 -0.99 1.67
C 1.15 -0.27 0.43
H 3.96 2.56 -3.03
H 5.69 2.26 -3.28
H -5.01 -1.21 2.54
H 5.06 2.42 -1.64

Rotational constants (GHz): 0.862, 0.155, 0.142

CCOc1nn[nH]c1Nc1cncnc1, C8H10N6O:

25
CCOc1nn[nH]c1Nc1cncnc1 C8H10N6O
C -1.25 1.14 2.31
N -0.33 -2.87 0.68
H 1.93 -0.73 0.00
C 0.68 -0.63 -1.75
C 1.82 -0.34 -1.00
C 0.63 -0.07 -3.03
H -2.35 2.73 1.38
H -0.61 3.02 1.50
N 2.81 0.41 -1.47
C -0.50 -1.66 0.07
N -0.50 -2.80 1.99
O -1.05 0.48 1.05
H -0.09 -3.74 0.24
H 3.46 1.51 -3.09
H -1.21 -1.36 -1.81
C -0.80 -0.83 1.14
N 1.61 0.69 -3.51
H -1.62 3.14 2.94
N -0.34 -1.47 -1.30
C 2.66 0.89 -2.70
N -0.79 -1.55 2.28
H -2.11 0.69 2.81
C -1.47 2.60 2.01
H -0.37 0.98 2.94
H -0.22 -0.24 -3.67

Rotational constants (GHz): 0.882, 0.416, 0.326

CCOc1nnc(C#N)n1C=O, C6H6N4O2:

18
CCOc1nnc(C#N)n1C=O C6H6N4O2
O 0.67 0.53 -0.17
C -1.96 -1.53 0.54
C -3.08 -1.98 1.30
C -1.27 0.47 1.93
H 3.27 1.55 -1.98
C 2.56 1.58 -1.16
N -1.18 -0.43 0.86
H 3.11 1.50 -0.22
N -1.54 -2.10 -0.55
H -0.49 1.24 1.88
H 2.07 -0.53 -1.26
C 1.59 0.44 -1.30
N -0.43 -1.38 -1.00
H 1.00 0.50 -2.21
C -0.25 -0.41 -0.16
N -3.99 -2.37 1.89
O -2.11 0.39 2.78
H 2.04 2.54 -1.18

Rotational constants (GHz): 2.142, 0.574, 0.456